Conformers (computed, isolated molecules, atoms numbered as in the SMILES, hydrogens last, ±0.1 kcal/mol):

CCCO[C@@H]1[C@@H](C(=O)Nc2ncc(C)cn2)[C@@H]2C[C@H]3SCC[C@@H]3[C@@H]21

{"conformer": "1", "shape": "C1-C2-C3-O4 -62°; C2-C3-O4-C5 175°; C3-O4-C5-C6 -74°; C5-C6-C7-O8 18°; C6-C7-N9-C10 0°", "delta_e_kcal_per_mol": 0.00}
{"conformer": "2", "shape": "C1-C2-C3-O4 -63°; C2-C3-O4-C5 176°; C3-O4-C5-C6 -74°; C5-C6-C7-O8 18°; C6-C7-N9-C10 -1°", "delta_e_kcal_per_mol": 0.05}
{"conformer": "3", "shape": "C1-C2-C3-O4 -180°; C2-C3-O4-C5 -180°; C3-O4-C5-C6 -74°; C5-C6-C7-O8 22°; C6-C7-N9-C10 -2°", "delta_e_kcal_per_mol": 0.61}
{"conformer": "4", "shape": "C1-C2-C3-O4 -179°; C2-C3-O4-C5 -178°; C3-O4-C5-C6 -168°; C5-C6-C7-O8 17°; C6-C7-N9-C10 3°", "delta_e_kcal_per_mol": 0.94}
{"conformer": "5", "shape": "C1-C2-C3-O4 60°; C2-C3-O4-C5 82°; C3-O4-C5-C6 -166°; C5-C6-C7-O8 18°; C6-C7-N9-C10 3°", "delta_e_kcal_per_mol": 1.75}

CCCO[C@@H]1[C@@H](C(=O)Nc2ncc(C)cn2)[C@@H]2C[C@H]3SCC[C@H]3[C@@H]21

{"conformer": "1", "shape": "C1-C2-C3-O4 63°; C2-C3-O4-C5 -176°; C3-O4-C5-C6 -179°; C5-C6-C7-O8 17°; C6-C7-N9-C10 5°", "delta_e_kcal_per_mol": 0.00}
{"conformer": "2", "shape": "C1-C2-C3-O4 180°; C2-C3-O4-C5 -176°; C3-O4-C5-C6 -178°; C5-C6-C7-O8 19°; C6-C7-N9-C10 5°", "delta_e_kcal_per_mol": 0.52}
{"conformer": "3", "shape": "C1-C2-C3-O4 -55°; C2-C3-O4-C5 -66°; C3-O4-C5-C6 -66°; C5-C6-C7-O8 23°; C6-C7-N9-C10 -2°", "delta_e_kcal_per_mol": 0.66}
{"conformer": "4", "shape": "C1-C2-C3-O4 60°; C2-C3-O4-C5 176°; C3-O4-C5-C6 -176°; C5-C6-C7-O8 101°; C6-C7-N9-C10 -4°", "delta_e_kcal_per_mol": 0.82}
{"conformer": "5", "shape": "C1-C2-C3-O4 -63°; C2-C3-O4-C5 174°; C3-O4-C5-C6 -79°; C5-C6-C7-O8 -1°; C6-C7-N9-C10 -2°", "delta_e_kcal_per_mol": 1.47}

CCCO[C@@H]1[C@@H](C(=O)Nc2ncc(C)cn2)[C@@H]2C[C@H]3SCC[C@H]3[C@H]21

{"conformer": "1", "shape": "C1-C2-C3-O4 -55°; C2-C3-O4-C5 -69°; C3-O4-C5-C6 -73°; C5-C6-C7-O8 -1°; C6-C7-N9-C10 1°", "delta_e_kcal_per_mol": 0.00}
{"conformer": "2", "shape": "C1-C2-C3-O4 -178°; C2-C3-O4-C5 -72°; C3-O4-C5-C6 -69°; C5-C6-C7-O8 1°; C6-C7-N9-C10 0°", "delta_e_kcal_per_mol": 0.11}
{"conformer": "3", "shape": "C1-C2-C3-O4 -180°; C2-C3-O4-C5 92°; C3-O4-C5-C6 -79°; C5-C6-C7-O8 4°; C6-C7-N9-C10 -3°", "delta_e_kcal_per_mol": 0.38}
{"conformer": "4", "shape": "C1-C2-C3-O4 -176°; C2-C3-O4-C5 -70°; C3-O4-C5-C6 -164°; C5-C6-C7-O8 3°; C6-C7-N9-C10 -2°", "delta_e_kcal_per_mol": 0.86}
{"conformer": "5", "shape": "C1-C2-C3-O4 -62°; C2-C3-O4-C5 -179°; C3-O4-C5-C6 -75°; C5-C6-C7-O8 -1°; C6-C7-N9-C10 0°", "delta_e_kcal_per_mol": 1.33}

CCCO[C@@H]1[C@@H](C(=O)Nc2ncc(C)cn2)[C@H]2C[C@H]3SCC[C@H]3[C@H]21

{"conformer": "1", "shape": "C1-C2-C3-O4 63°; C2-C3-O4-C5 -177°; C3-O4-C5-C6 -76°; C5-C6-C7-O8 2°; C6-C7-N9-C10 4°", "delta_e_kcal_per_mol": 0.00}
{"conformer": "2", "shape": "C1-C2-C3-O4 180°; C2-C3-O4-C5 -178°; C3-O4-C5-C6 -76°; C5-C6-C7-O8 -5°; C6-C7-N9-C10 5°", "delta_e_kcal_per_mol": 0.18}
{"conformer": "3", "shape": "C1-C2-C3-O4 -63°; C2-C3-O4-C5 179°; C3-O4-C5-C6 -180°; C5-C6-C7-O8 9°; C6-C7-N9-C10 2°", "delta_e_kcal_per_mol": 0.43}
{"conformer": "4", "shape": "C1-C2-C3-O4 63°; C2-C3-O4-C5 -116°; C3-O4-C5-C6 -79°; C5-C6-C7-O8 0°; C6-C7-N9-C10 6°", "delta_e_kcal_per_mol": 1.28}
{"conformer": "5", "shape": "C1-C2-C3-O4 -177°; C2-C3-O4-C5 169°; C3-O4-C5-C6 -79°; C5-C6-C7-O8 73°; C6-C7-N9-C10 5°", "delta_e_kcal_per_mol": 2.98}

CCCO[C@@H]1C[C@@H]([C@@](C[C@@H]2CCO2)(C(N)=O)S(N)(=O)=O)CS1

{"conformer": "1", "shape": "C1-C2-C3-O4 63°; C2-C3-O4-C5 -178°; C3-O4-C5-C6 -175°; C6-C7-C8-C9 -179°; C7-C8-C9-C10 165°; hydrogen bond N15-H···O20 1.99 Å; hydrogen bond N18-H···O13 1.82 Å", "delta_e_kcal_per_mol": 0.00}
{"conformer": "2", "shape": "C1-C2-C3-O4 63°; C2-C3-O4-C5 -179°; C3-O4-C5-C6 -175°; C6-C7-C8-C9 -164°; C7-C8-C9-C10 -180°; hydrogen bond N15-H···O20 2.02 Å; hydrogen bond N18-H···O13 1.94 Å", "delta_e_kcal_per_mol": 3.25}
{"conformer": "3", "shape": "C1-C2-C3-O4 -63°; C2-C3-O4-C5 177°; C3-O4-C5-C6 -176°; C6-C7-C8-C9 64°; C7-C8-C9-C10 -45°", "delta_e_kcal_per_mol": 5.37}
{"conformer": "4", "shape": "C1-C2-C3-O4 58°; C2-C3-O4-C5 75°; C3-O4-C5-C6 -176°; C6-C7-C8-C9 -50°; C7-C8-C9-C10 -50°; hydrogen bond N15-H···O20 2.11 Å", "delta_e_kcal_per_mol": 6.41}
{"conformer": "5", "shape": "C1-C2-C3-O4 -178°; C2-C3-O4-C5 -100°; C3-O4-C5-C6 -171°; C6-C7-C8-C9 57°; C7-C8-C9-C10 -171°; hydrogen bond N15-H···O19 2.22 Å; hydrogen bond N18-H···O13 1.97 Å", "delta_e_kcal_per_mol": 6.56}

CCCO[C@@H]1C[C@@H]([C@](C[C@H]2CCO2)(C(N)=O)S(N)(=O)=O)CS1

{"conformer": "1", "shape": "C1-C2-C3-O4 179°; C2-C3-O4-C5 178°; C3-O4-C5-C6 -177°; C6-C7-C8-C9 -69°; C7-C8-C9-C10 -31°; hydrogen bond N15-H···O13 1.81 Å; hydrogen bond N18-H···O16 2.11 Å", "delta_e_kcal_per_mol": 0.00}
{"conformer": "2", "shape": "C1-C2-C3-O4 -57°; C2-C3-O4-C5 -79°; C3-O4-C5-C6 -106°; C6-C7-C8-C9 -71°; C7-C8-C9-C10 -167°; hydrogen bond N15-H···O20 2.03 Å; hydrogen bond N18-H···O13 1.82 Å", "delta_e_kcal_per_mol": 1.88}
{"conformer": "3", "shape": "C1-C2-C3-O4 -178°; C2-C3-O4-C5 -84°; C3-O4-C5-C6 -87°; C6-C7-C8-C9 60°; C7-C8-C9-C10 171°; hydrogen bond N15-H···O19 2.23 Å; hydrogen bond N18-H···O13 1.95 Å", "delta_e_kcal_per_mol": 1.97}
{"conformer": "4", "shape": "C1-C2-C3-O4 180°; C2-C3-O4-C5 -178°; C3-O4-C5-C6 -176°; C6-C7-C8-C9 -170°; C7-C8-C9-C10 43°; hydrogen bond N15-H···O20 1.98 Å", "delta_e_kcal_per_mol": 3.26}
{"conformer": "5", "shape": "C1-C2-C3-O4 -57°; C2-C3-O4-C5 -79°; C3-O4-C5-C6 -158°; C6-C7-C8-C9 176°; C7-C8-C9-C10 53°; hydrogen bond N15-H···O19 2.09 Å", "delta_e_kcal_per_mol": 5.09}